## Effects of one substituent, computed (isolated molecules, 298.15 K, ±3 kJ/mol)

### Addition of hydrogen cyanide to the carbonyl group with C#N

substituent: molecule; product; reaction enthalpy (kJ/mol)
- methoxy: COCC(=O)c1ccccc1; COCC(O)(C#N)c1ccccc1; -49
- chloro: O=C(CCl)c1ccccc1; N#CC(O)(CCl)c1ccccc1; -44
- carboxy: O=C(O)CC(=O)c1ccccc1; N#CC(O)(CC(=O)O)c1ccccc1; -43
- acetamido: CC(=O)NCC(=O)c1ccccc1; CC(=O)NCC(O)(C#N)c1ccccc1; -43
- bromo: O=C(CBr)c1ccccc1; N#CC(O)(CBr)c1ccccc1; -42
- vinyl: C=CCC(=O)c1ccccc1; C=CCC(O)(C#N)c1ccccc1; -41
- methylsulfonyl: CS(=O)(=O)CC(=O)c1ccccc1; CS(=O)(=O)CC(O)(C#N)c1ccccc1; -35
- cyano: N#CCC(=O)c1ccccc1; N#CCC(O)(C#N)c1ccccc1; -34

### Bond dissociation enthalpy

substituent: molecule; product; bond dissociation enthalpy (kJ/mol)
- 4-methoxyphenyl: COc1ccc(CC(S)CO)cc1; COc1ccc([CH]C(S)CO)cc1 + [H]; 369
- mercapto: OCC(S)CS; OCC(S)[CH]S + [H]; 387
- hydroxy: OCC(S)CO; O[CH]C(S)CO + [H]; 398
- isopropyl: CC(C)CC(S)CO; CC(C)[CH]C(S)CO + [H]; 413
- trifluoromethyl: OCC(S)CC(F)(F)F; OCC(S)[CH]C(F)(F)F + [H]; 421
- H: CC(S)CO; [CH2]C(S)CO + [H]; 422